Distorted molecules: computed positions (Å), relaxed positions (Å), forces (eV/Å, ±0.009) and work on the way back, half of force times distance (eV); atoms in the order of the SMILES, hydrogens last

NCC=C=CCCCO

atom x y z x0 y0 z0 Fx Fy Fz work
N1 0.443 -0.274 2.913 0.419 -0.297 2.938 -0.443 -9.324 4.428 0.168
C2 0.261 -1.392 1.966 0.179 -1.409 2.018 -0.409 -2.767 1.361 0.076
C3 -0.952 -1.155 1.186 -1.108 -1.186 1.267 -5.037 0.766 2.286 0.474
C4 -1.132 -0.895 -0.072 -1.164 -1.022 -0.032 -0.028 -1.573 -0.391 0.093
C5 -1.328 -0.785 -1.364 -1.167 -0.776 -1.319 1.995 -0.098 0.870 0.180
C6 -0.985 0.607 -1.937 -1.024 0.621 -1.873 -2.153 -3.740 0.679 0.038
C7 0.388 0.996 -1.951 0.433 1.058 -2.062 0.658 3.522 -6.226 0.470
C8 1.176 0.806 -0.815 1.260 0.960 -0.789 1.561 11.313 1.402 0.955
O9 0.569 1.511 0.264 0.678 1.652 0.309 2.612 1.977 0.735 0.298
H10 0.667 0.491 2.535 0.763 0.506 2.425 2.315 7.355 -4.037 0.388
H11 1.224 -0.601 3.533 1.131 -0.547 3.610 -1.103 0.944 -0.612 0.053
H12 1.049 -1.672 1.177 0.986 -1.576 1.300 -0.399 0.464 1.599 0.133
H13 -0.020 -2.470 2.730 0.079 -2.317 2.613 1.180 3.161 -2.402 0.441
H14 -2.060 -1.037 1.869 -2.017 -1.149 1.856 3.372 -0.334 -1.796 0.103
H15 -1.392 -1.692 -1.988 -1.241 -1.604 -2.015 -0.221 0.678 0.270 0.010
H16 -1.337 1.218 -1.214 -1.518 1.325 -1.204 -2.474 2.300 1.604 0.355
H17 -1.607 0.430 -2.766 -1.543 0.687 -2.829 -0.149 1.833 -1.999 0.294
H18 0.903 0.423 -2.619 0.913 0.441 -2.826 1.364 -1.695 -2.672 0.268
H19 0.436 2.108 -2.555 0.440 2.089 -2.421 0.071 -2.625 2.278 0.178
H20 1.332 -0.068 -0.573 1.419 -0.090 -0.531 1.637 -8.932 2.164 0.215
H21 2.248 1.407 -0.945 2.235 1.417 -0.945 -2.615 -1.804 0.262 0.008
H22 -0.226 1.209 0.620 -0.156 1.218 0.513 -1.733 -1.420 0.200 -0.078

Sum of the work: 5.117 eV. Energy above the relaxed shape: 5.254 eV

C[S@](=O)CC(=O)OC(=O)C[Si](C)(C)C

atom x y z x0 y0 z0 Fx Fy Fz work
C1 1.601 3.430 -0.085 1.628 3.424 -0.083 1.138 -0.458 1.518 0.018
S2 0.107 3.035 0.887 0.161 3.057 0.883 1.276 1.919 -0.397 0.056
O3 0.332 1.687 1.359 0.318 1.678 1.401 -0.066 -1.829 0.724 0.024
C4 -1.010 3.001 -0.507 -1.040 2.998 -0.502 -0.978 -0.932 0.431 0.017
C5 -0.534 2.133 -1.601 -0.556 2.129 -1.620 0.360 -0.467 -1.251 0.009
O6 -0.065 2.530 -2.633 -0.074 2.525 -2.638 -0.156 -0.072 0.425 0.000
O7 -0.700 0.780 -1.342 -0.729 0.799 -1.323 -0.788 1.216 0.212 0.025
C8 0.381 -0.055 -1.506 0.362 -0.060 -1.489 -3.303 -2.103 0.933 0.045
O9 1.459 0.335 -1.646 1.472 0.353 -1.637 3.537 1.140 -0.590 0.031
C10 -0.093 -1.470 -1.312 -0.071 -1.465 -1.343 1.571 0.013 -0.607 0.027
Si11 -0.253 -2.035 0.489 -0.230 -2.016 0.478 0.591 -0.033 -0.316 0.008
C12 -1.656 -1.138 1.294 -1.660 -1.128 1.270 -1.153 1.219 -2.546 0.039
C13 1.369 -1.687 1.319 1.362 -1.634 1.356 -0.867 2.786 1.163 0.098
C14 -0.540 -3.872 0.390 -0.551 -3.853 0.406 -1.695 0.097 1.184 0.020
H15 2.454 3.597 0.669 2.426 3.580 0.640 -1.391 -0.219 -1.113 0.037
H16 1.844 2.560 -0.716 1.860 2.578 -0.730 -0.140 0.346 0.241 0.000
H17 1.429 4.312 -0.666 1.461 4.329 -0.663 -0.006 0.526 -0.360 0.004
H18 -1.184 4.001 -0.832 -1.182 4.019 -0.849 0.021 0.685 -0.292 0.009
H19 -1.924 2.593 -0.066 -1.948 2.604 -0.052 -0.021 0.034 -0.133 0.000
H20 -1.040 -1.622 -1.793 -1.038 -1.612 -1.822 -0.467 -0.028 -0.350 0.004
H21 0.695 -2.091 -1.810 0.677 -2.098 -1.818 -0.742 0.242 0.456 0.004
H22 -1.878 -1.522 2.244 -1.861 -1.538 2.261 -0.390 -0.396 1.399 0.012
H23 -1.436 -0.050 1.334 -1.422 -0.071 1.384 0.050 -0.685 0.247 0.014
H24 -2.602 -1.201 0.630 -2.572 -1.223 0.677 1.370 -0.150 1.049 0.047
H25 1.340 -2.014 2.361 1.333 -2.008 2.381 0.034 -0.108 -0.008 -0.001
H26 2.230 -2.085 0.861 2.216 -2.090 0.854 0.955 -0.563 -0.683 -0.003
H27 1.499 -0.525 1.385 1.516 -0.555 1.396 -0.197 -1.983 -0.217 0.027
H28 -1.481 -4.077 -0.172 -1.466 -4.075 -0.146 0.650 -0.022 0.337 0.009
H29 0.272 -4.388 -0.057 0.271 -4.383 -0.078 0.712 -0.475 -0.487 0.004
H30 -0.677 -4.277 1.432 -0.663 -4.261 1.411 0.095 0.299 -0.967 0.013

Sum of the work: 0.597 eV. Energy above the relaxed shape: 0.608 eV

C=C(/C=C/CC(C)=O)N(C)C

atom x y z x0 y0 z0 Fx Fy Fz work
C1 -0.377 -2.596 -0.456 -0.377 -2.596 -0.456 0.076 0.005 0.008 0.000
C2 0.121 -1.350 -0.568 0.121 -1.350 -0.568 -0.159 0.142 -0.271 0.000
C3 -0.784 -0.206 -0.397 -0.784 -0.206 -0.397 0.007 0.029 0.010 0.000
C4 -0.411 1.037 -0.073 -0.411 1.037 -0.073 0.044 -0.008 -0.011 0.000
C5 -1.373 2.163 0.163 -1.373 2.163 0.163 -0.032 -0.049 0.019 0.000
C6 -1.263 2.625 1.608 -1.263 2.625 1.608 0.006 0.027 0.015 0.000
C7 -2.017 1.814 2.628 -2.017 1.814 2.628 0.013 -0.023 0.001 0.000
O8 -0.582 3.579 1.912 -0.582 3.579 1.912 -0.011 -0.020 -0.005 0.000
N9 1.486 -1.061 -0.739 1.486 -1.061 -0.739 1.118 -1.645 1.045 0.000
C10 1.944 -0.483 -1.925 1.806 -0.318 -1.953 -5.421 5.926 -1.059 0.878
C11 2.384 -2.188 -0.581 2.384 -2.188 -0.581 -0.085 -0.710 0.895 0.000
H12 -1.427 -2.730 -0.240 -1.427 -2.730 -0.240 0.008 0.013 0.009 0.000
H13 0.232 -3.482 -0.537 0.232 -3.482 -0.537 0.000 0.011 -0.011 0.000
H14 -1.840 -0.429 -0.509 -1.840 -0.429 -0.509 0.003 -0.002 -0.009 0.000
H15 0.642 1.258 0.066 0.642 1.258 0.066 -0.010 -0.008 -0.014 0.000
H16 -1.131 3.016 -0.469 -1.131 3.016 -0.469 0.015 0.024 -0.023 0.000
H17 -2.391 1.830 -0.047 -2.391 1.830 -0.047 0.020 0.010 0.003 0.000
H18 -1.836 0.750 2.472 -1.836 0.750 2.472 -0.002 0.011 0.001 0.000
H19 -1.722 2.105 3.631 -1.722 2.105 3.631 0.000 0.004 -0.003 0.000
H20 -3.086 1.985 2.499 -3.086 1.985 2.499 -0.010 0.001 -0.004 0.000
H21 1.113 0.504 -2.091 1.113 0.504 -2.091 2.197 -2.367 0.154 0.000
H22 2.816 0.082 -1.872 2.816 0.082 -1.872 1.874 0.177 0.300 0.000
H23 1.758 -0.965 -2.839 1.758 -0.965 -2.839 0.289 -1.445 -1.142 0.000
H24 3.407 -1.819 -0.603 3.407 -1.819 -0.603 -0.014 -0.008 0.027 0.000
H25 2.272 -2.933 -1.380 2.272 -2.933 -1.380 -0.014 0.030 0.025 0.000
H26 2.203 -2.671 0.377 2.203 -2.671 0.377 0.086 -0.127 0.043 0.000

Sum of the work: 0.878 eV. Energy above the relaxed shape: 1.033 eV